**Calculated conformers (gas phase, atoms numbered as in the SMILES, hydrogens last, from a machine-learned potential, ±0.1 kcal/mol)**

NC(=O)C1(CNc2ccc3cccnc3c2)CCCC1:

conformer: shape | ΔE (kcal/mol)
- 1: H21-N1-C2-O3 6°; N1-C2-C4-C5 178°; C2-C4-C5-N6 60°; C4-C5-N6-C7 161°; C5-N6-C7-C8 166°; hydrogen bond N6-H···O3 2.11 Å | 0.00
- 2: H21-N1-C2-O3 -7°; N1-C2-C4-C5 178°; C2-C4-C5-N6 64°; C4-C5-N6-C7 166°; C5-N6-C7-C8 166°; hydrogen bond N6-H···O3 2.15 Å | 0.03
- 3: H21-N1-C2-O3 6°; N1-C2-C4-C5 41°; C2-C4-C5-N6 -72°; C4-C5-N6-C7 180°; C5-N6-C7-C8 167° | 0.16
- 4: H21-N1-C2-O3 171°; N1-C2-C4-C5 85°; C2-C4-C5-N6 56°; C4-C5-N6-C7 -172°; C5-N6-C7-C8 168°; hydrogen bond N6-H···O3 2.21 Å | 0.42
- 5: H21-N1-C2-O3 4°; N1-C2-C4-C5 46°; C2-C4-C5-N6 -71°; C4-C5-N6-C7 168°; C5-N6-C7-C8 -54° | 1.13

NC(=O)[C@@]1(CO/N=C/Cc2cc[nH]c2)CCCCc2snnc21:

- 1: H24-N1-C2-O3 -166°; N1-C2-C4-C5 69°; C2-C4-C5-O6 166°; C4-C5-O6-N7 79°; C5-O6-N7-C8 -165°; hydrogen bond N1-H···N22 1.97 Å | 0.00
- 2: H24-N1-C2-O3 -170°; N1-C2-C4-C5 -49°; C2-C4-C5-O6 66°; C4-C5-O6-N7 96°; C5-O6-N7-C8 -173°; hydrogen bond N1-H···O6 1.98 Å | 0.00
- 3: H24-N1-C2-O3 22°; N1-C2-C4-C5 75°; C2-C4-C5-O6 59°; C4-C5-O6-N7 -79°; C5-O6-N7-C8 176°; hydrogen bond N1-H···N22 2.26 Å | 1.04
- 4: H24-N1-C2-O3 9°; N1-C2-C4-C5 86°; C2-C4-C5-O6 177°; C4-C5-O6-N7 169°; C5-O6-N7-C8 -177° | 2.60
- 5: H24-N1-C2-O3 -151°; N1-C2-C4-C5 -23°; C2-C4-C5-O6 -48°; C4-C5-O6-N7 -176°; C5-O6-N7-C8 168°; hydrogen bond N1-H···O6 2.11 Å | 3.47

NC(=O)[C@@]1(CO/N=C\Cc2cc[nH]c2)CCCCc2snnc21:

- 1: H24-N1-C2-O3 -175°; N1-C2-C4-C5 -51°; C2-C4-C5-O6 66°; C4-C5-O6-N7 98°; C5-O6-N7-C8 179°; hydrogen bond N1-H···O6 2.05 Å | 0.00
- 2: H24-N1-C2-O3 -6°; N1-C2-C4-C5 72°; C2-C4-C5-O6 -178°; C4-C5-O6-N7 -93°; C5-O6-N7-C8 -179°; hydrogen bond N1-H···N22 1.99 Å | 1.25
- 3: H24-N1-C2-O3 -154°; N1-C2-C4-C5 -35°; C2-C4-C5-O6 -51°; C4-C5-O6-N7 117°; C5-O6-N7-C8 178°; hydrogen bond N1-H···N7 2.12 Å | 2.75
- 4: H24-N1-C2-O3 169°; N1-C2-C4-C5 86°; C2-C4-C5-O6 179°; C4-C5-O6-N7 -178°; C5-O6-N7-C8 -172°; hydrogen bond N1-H···N22 2.18 Å | 2.85
- 5: H24-N1-C2-O3 -11°; N1-C2-C4-C5 -37°; C2-C4-C5-O6 -52°; C4-C5-O6-N7 113°; C5-O6-N7-C8 177°; hydrogen bond N1-H···N7 2.12 Å | 4.36